Calculated bonds broken and formed (gas phase, 298.15 K, bond dissociation enthalpies in kJ/mol, machine-learned potential, ±1.9 kJ/mol):

CS[SiH2]CCC#N + methane, C -> acetonitrile, CC#N + CC[SiH2]SC: ΔH 8 kJ/mol
  broken: C-C in CS[SiH2]CCC#N 495, C-H in methane, C 438
  formed: C-C in acetonitrile, CC#N 512, C-H in CC[SiH2]SC 413